Computed vibrations of CN(C)[C@@H]1CCC=C1[S@](C)=O, C8H15NOS (isolated molecules, harmonic):

Harmonic vibrations (cm^-1): 64, 83, 87, 116, 150, 218, 235, 247, 258, 271, 293, 306, 348, 384, 445, 474, 504, 594, 640, 694, 796, 837, 881, 899, 937, 943, 954, 976, 1018, 1058, 1073, 1082, 1109, 1121, 1132, 1172, 1195, 1222, 1237, 1269, 1308, 1318, 1324, 1335, 1344, 1402, 1445, 1463, 1472, 1473, 1486, 1488, 1501, 1504, 1513, 1526, 1667, 2957, 2968, 2999, 3034, 3043, 3063, 3072, 3081, 3084, 3117, 3119, 3130, 3154, 3158, 3213
Zero-point energy: 586.7 kJ/mol
Entropy at 298.15 K (vibrations below 60 cm^-1 counted as 60): 456.0 J/(mol K)
Rotational constants (GHz): 1.304, 0.798, 0.603